Acidities, calculated (isolated molecules, 298.15 K, ±0.5 kcal/mol):

NC(Cl)C(=O)OCBr:

| ion formed | atom | deprotonation enthalpy (kcal/mol) |
| --- | --- | --- |
| N[C-](Cl)C(=O)OCBr | C | 354.7 |

NC(Cl)C(=O)OCC(=O)O:

| ion formed | atom | deprotonation enthalpy (kcal/mol) |
| --- | --- | --- |
| NC(Cl)C(=O)OCC(=O)[O-] | O | 329.6 |
| N[C-](Cl)C(=O)OCC(=O)O | C | 347.0 |
| NC(Cl)C(=O)O[CH-]C(=O)O | C | 357.2 |

NC(Cl)C(=O)OCC1CC1:

| ion formed | atom | deprotonation enthalpy (kcal/mol) |
| --- | --- | --- |
| N[C-](Cl)C(=O)OCC1CC1 | C | 367.3 |